# Calculated conformers (isolated molecules, atoms numbered as in the SMILES, hydrogens last, ±0.4 kJ/mol)

## CO[C@@]1(N)CCc2c([C@@H](C)CC(C)C)csc2C1

conformer  shape                                                                                           ΔE (kJ/mol)
1          C1-O2-C3-N4 72°; O2-C3-N4-H22 49°; C7-C8-C9-C10 154°; C8-C9-C11-C12 172°; C9-C11-C12-C13 -61°   0.0
2          C1-O2-C3-N4 -63°; O2-C3-N4-H22 69°; C7-C8-C9-C10 -72°; C8-C9-C11-C12 48°; C9-C11-C12-C13 -176°  0.3
3          C1-O2-C3-N4 -62°; O2-C3-N4-H22 69°; C7-C8-C9-C10 154°; C8-C9-C11-C12 173°; C9-C11-C12-C13 -60°  2.1
4          C1-O2-C3-N4 71°; O2-C3-N4-H22 48°; C7-C8-C9-C10 -65°; C8-C9-C11-C12 175°; C9-C11-C12-C13 -57°   6.3

## CO[C@@]1(N)CCc2c([C@H](C)CC(C)C)csc2C1

conformer  shape                                                                                               ΔE (kJ/mol)
1          C1-O2-C3-N4 64°; O2-C3-N4-H22 -71°; C7-C8-C9-C10 72°; C8-C9-C11-C12 -49°; C9-C11-C12-C13 -61°       0.0
2          C1-O2-C3-N4 -61°; O2-C3-N4-H22 -71°; C7-C8-C9-C10 -159°; C8-C9-C11-C12 -172°; C9-C11-C12-C13 -178°  4.0
3          C1-O2-C3-N4 73°; O2-C3-N4-H22 49°; C7-C8-C9-C10 -115°; C8-C9-C11-C12 -71°; C9-C11-C12-C13 66°       4.2
4          C1-O2-C3-N4 67°; O2-C3-N4-H22 -175°; C7-C8-C9-C10 -116°; C8-C9-C11-C12 -177°; C9-C11-C12-C13 -180°  6.4
5          C1-O2-C3-N4 65°; O2-C3-N4-H22 -72°; C7-C8-C9-C10 69°; C8-C9-C11-C12 -62°; C9-C11-C12-C13 75°        8.6